Enthalpies of isomers (calculated, isolated molecules, 298.15 K):

C9H12F2S (±0.5 kcal/mol):

isomer	relative enthalpy (kcal/mol)
C=CC[C@H](C=C)S/C=C\C(F)F	6.4
C=C[C@H](S/C=C/C(=C)C)C(F)F	0.0
C=C[C@H](S/C=C/C(F)F)C(=C)C	3.5

C4H5FN2 (±0.17 kcal/mol):

isomer	relative enthalpy (kcal/mol)
N#CC[C@H]1N[C@H]1F	0.0
N#CC[C@H]1N[C@@H]1F	0.4